One bond to hydrogen stretched or pressed: calculated positions (Å) and forces (eV/Å, ±0.009); atoms in the order of the SMILES, hydrogens last

| molecule | bond | relaxed length (Å) | length (Å) | force on H, away from its neighbour (eV/Å) | energy above the relaxed shape (eV) |
| --- | --- | --- | --- | --- | --- |
| O/C=C\C=N\S | S6–H11 | 1.334 | 1.601 | -3.589 | 0.609 |

**O/C=C\C=N\S**

11
positions, forces
O 1.854 0.563 0.038 -0.009 -0.003 0.001
C 1.087 0.784 1.104 -0.006 -0.020 -0.022
C -0.216 0.440 1.203 -0.006 -0.004 -0.014
C -0.932 -0.218 0.139 -0.028 0.009 0.043
N -0.347 -0.513 -0.975 -0.024 -0.034 -0.065
S -1.297 -1.291 -2.152 2.693 -0.151 -2.403
H 1.290 0.114 -0.631 0.001 0.003 0.002
H 1.611 1.276 1.910 0.014 0.015 0.017
H -0.743 0.668 2.116 -0.001 -0.001 0.002
H -1.982 -0.459 0.308 0.003 0.004 0.007
H -0.129 -1.377 -3.244 -2.634 0.180 2.431